Conformers (calculated, isolated molecules, atoms numbered as in the SMILES, hydrogens last, from a machine-learned potential, ±0.1 kcal/mol)

**C[Si](C)(CNN)c1c(F)nnc(N[C@@H]2CCCCN2)c1N**

| conformer | shape | energy above the lowest (kcal/mol) |
| --- | --- | --- |
| 1 | C1-Si2-C4-N5 -67°; Si2-C4-N5-N6 -177°; C4-N5-N6-H31 -84°; C1-Si2-C7-C8 -179°; N11-C12-N13-C14 -8°; N13 on C14 equatorial | 0.00 |
| 2 | C1-Si2-C4-N5 171°; Si2-C4-N5-N6 175°; C4-N5-N6-H31 83°; C1-Si2-C7-C8 57°; N11-C12-N13-C14 2°; N13 on C14 equatorial | 0.68 |
| 3 | C1-Si2-C4-N5 -173°; Si2-C4-N5-N6 177°; C4-N5-N6-H31 -77°; C1-Si2-C7-C8 55°; N11-C12-N13-C14 -12°; N13 on C14 equatorial | 2.86 |
| 4 | C1-Si2-C4-N5 82°; Si2-C4-N5-N6 -50°; C4-N5-N6-H31 -179°; C1-Si2-C7-C8 109°; N11-C12-N13-C14 1°; N13 on C14 equatorial | 3.29 |
| 5 | C1-Si2-C4-N5 176°; Si2-C4-N5-N6 -83°; C4-N5-N6-H31 -31°; C1-Si2-C7-C8 114°; N11-C12-N13-C14 82°; N13 on C14 equatorial | 5.02 |

**C=CC[C@@H](N)C(=O)NCC(=O)OC**

| conformer | shape | energy above the lowest (kcal/mol) |
| --- | --- | --- |
| 1 | C1-C2-C3-C4 109°; C2-C3-C4-N5 -62°; C3-C4-N5-H20 -83°; C3-C4-C6-O7 42°; C4-C6-N8-C9 -171° | 0.00 |
| 2 | C1-C2-C3-C4 -111°; C2-C3-C4-N5 64°; C3-C4-N5-H20 51°; C3-C4-C6-O7 28°; C4-C6-N8-C9 167°; hydrogen bond N8-H···N5 2.13 Å | 0.17 |
| 3 | C1-C2-C3-C4 11°; C2-C3-C4-N5 70°; C3-C4-N5-H20 -160°; C3-C4-C6-O7 72°; C4-C6-N8-C9 177° | 0.89 |
| 4 | C1-C2-C3-C4 -113°; C2-C3-C4-N5 164°; C3-C4-N5-H20 -62°; C3-C4-C6-O7 18°; C4-C6-N8-C9 166° | 1.54 |
| 5 | C1-C2-C3-C4 123°; C2-C3-C4-N5 -176°; C3-C4-N5-H20 -172°; C3-C4-C6-O7 95°; C4-C6-N8-C9 -166° | 1.66 |